# Reaction energies, computed (isolated molecules, 298.15 K, from a machine-learned potential, ±4 kJ/mol)

reaction: ΔH (kJ/mol)
COCc1ccc(-c2ccco2)o1 + nitric acid (O[N+](=O)[O-]) = COCc1ccc(-c2occc2[N+](=O)[O-])o1 + water (O): -106.1
COCc1ccc(-c2ccco2)o1 + chlorine (ClCl) = COCc1ccc(-c2cc(Cl)co2)o1 + hydrogen chloride (Cl): -108.1
COCc1ccc(-c2ccco2)o1 + chlorine (ClCl) = ClCOCc1ccc(-c2ccco2)o1 + hydrogen chloride (Cl): -138.4
COCc1ccc(-c2ccco2)o1 + nitric acid (O[N+](=O)[O-]) = COCc1cc([N+](=O)[O-])c(-c2ccco2)o1 + water (O): -106.2